Isomers (calculated, isolated molecules, 298.15 K)

**C10H5F4N (±0.7 kcal/mol)**

isomer,relative enthalpy (kcal/mol)
Fc1ccc2ccc(C(F)(F)F)cc2n1,0.0
Fc1ccc2ccc(C(F)(F)F)nc2c1,7.0

**C8H17FN6O2S (±0.3 kcal/mol)**

isomer,relative enthalpy (kcal/mol)
CCOC[C@@H](C)N[C@@](S)(NN)Oc1nnc(F)[nH]1,0.0
CCOC[C@@H](C)N[C@](S)(NN)Oc1nnc(F)[nH]1,0.2